## Reaction thermochemistry, calculated (isolated molecules, 298.15 K, from a machine-learned potential, ±0.8 kcal/mol)

reaction	ΔH (kcal/mol)
CC(=O)Nc1ccc2nc(CO)[nH]c2c1 + C (methane) = CC (ethane) + O=CNc1ccc2nc(CO)[nH]c2c1	8.6
CC(=O)Nc1ccc2nc(CO)[nH]c2c1 + ClCl (chlorine) = CC(=O)Nc1ccc2nc(C(O)Cl)[nH]c2c1 + Cl (hydrogen chloride)	-33.2
CC(=O)Nc1ccc2nc(CO)[nH]c2c1 + O[N+](=O)[O-] (nitric acid) = CC(=O)Nc1ccc2nc(CO)[nH]c2c1[N+](=O)[O-] + O (water)	-32.0
CC(=O)Nc1ccc2nc(CO)[nH]c2c1 + ClCl (chlorine) = CC(=O)Nc1ccc2nc(CO)[nH]c2c1Cl + Cl (hydrogen chloride)	-28.7
CC(=O)Nc1ccc2nc(CO)[nH]c2c1 = CC(=O)Nc1ccc2nc(C=O)[nH]c2c1 + [H][H] (hydrogen)	15.3
CC(=O)Nc1ccc2nc(CO)[nH]c2c1 + ClCl (chlorine) = O=C(CCl)Nc1ccc2nc(CO)[nH]c2c1 + Cl (hydrogen chloride)	-27.1
CC(=O)Nc1ccc2nc(CO)[nH]c2c1 + C (methane) = CC(=O)Nc1ccc2nc(C)[nH]c2c1 + CO (methanol)	4.5
CC(=O)Nc1ccc2nc(CO)[nH]c2c1 + ClCl (chlorine) = CC(=O)Nc1cc(Cl)c2nc(CO)[nH]c2c1 + Cl (hydrogen chloride)	-28.3
COC=CC[SiH3] + Br (hydrogen bromide) = COCC(Br)C[SiH3]	-14.5
COC=CC[SiH3] + O (water) = COC(O)CC[SiH3]	-14.9
COC=CC[SiH3] + BrBr (bromine) = COC(Br)C(Br)C[SiH3]	-28.7
COC=CC[SiH3] + C=CC=C (1,3-butadiene) = COC1CC=CCC1C[SiH3]	-37.2
COC=CC[SiH3] + ClCl (chlorine) = [SiH3]CC=COCCl + Cl (hydrogen chloride)	-30.8
COC=CC[SiH3] + ClCl (chlorine) = COC=CC([SiH3])Cl + Cl (hydrogen chloride)	-28.1
COC=CC[SiH3] + Br (hydrogen bromide) = COC(Br)CC[SiH3]	-17.7
COC=CC[SiH3] + Cl (hydrogen chloride) = COCC(Cl)C[SiH3]	-12.6
COC(=O)c1nc(C#N)cc(C2CC2)n1 + O (water) = CO (methanol) + N#Cc1cc(C2CC2)nc(C(=O)O)n1	7.5
COC(=O)c1nc(C#N)cc(C2CC2)n1 + ClCl (chlorine) = COC(=O)c1nc(C#N)c(Cl)c(C2CC2)n1 + Cl (hydrogen chloride)	-25.8
COC(=O)c1nc(C#N)cc(C2CC2)n1 + ClCl (chlorine) = COC(=O)c1nc(C#N)cc(C2(Cl)CC2)n1 + Cl (hydrogen chloride)	-27.1
COC(=O)c1nc(C#N)cc(C2CC2)n1 + [H][H] (hydrogen) = COC(=O)c1nc(C#N)cc(C(C)C)n1	-34.4
COC(=O)c1nc(C#N)cc(C2CC2)n1 + C (methane) = COC=O (methyl formate) + Cc1nc(C#N)cc(C2CC2)n1	-0.2
COC(=O)c1nc(C#N)cc(C2CC2)n1 + C (methane) = C#N (hydrogen cyanide) + COC(=O)c1nc(C)cc(C2CC2)n1	1.6
COC(=O)c1nc(C#N)cc(C2CC2)n1 + O[N+](=O)[O-] (nitric acid) = COC(=O)c1nc(C#N)c([N+](=O)[O-])c(C2CC2)n1 + O (water)	-18.5
COC(=O)c1nc(C#N)cc(C2CC2)n1 + O (water) = COC(=O)c1nc(C(N)=O)cc(C2CC2)n1	-24.8
CS(=O)C1COOC1 + ClCl (chlorine) = CS(=O)C1COOC1Cl + Cl (hydrogen chloride)	-31.1
CS(=O)C1COOC1 + ClCl (chlorine) = O=S(CCl)C1COOC1 + Cl (hydrogen chloride)	-24.2